Proton affinities of CS(=O)(=O)CS(=O)(=O)NCC=O (computed, gas phase, 298.15 K, ±0.5 kcal/mol)

ion formed: atom | proton affinity (kcal/mol)
- CS(=O)(=[OH+])CS(=O)(=O)NCC=O: O | 197.5
- CS(=O)(=O)CS(=O)(=O)NCC=[OH+]: O | 197.5
- CS(=O)(=O)CS(=O)(=[OH+])NCC=O: O | 193.7